Conformers, computed (isolated molecules, atoms numbered as in the SMILES, hydrogens last, ±0.1 kcal/mol):

O=C(Oc1ccncc1)[C@@H]1CCC[C@H]2SCCC[C@@H]21:

conformer,shape,relative energy (kcal/mol)
1,O1-C2-O3-C4 -5°; C2-O3-C4-C5 131°; O1-C2-C10-C11 97°; C2 on C10 axial; S15 on C14 equatorial; C18 on C19 equatorial; C13 on C14 equatorial; C10 on C19 equatorial,0.00
2,O1-C2-O3-C4 -3°; C2-O3-C4-C5 -54°; O1-C2-C10-C11 87°; C2 on C10 axial; S15 on C14 equatorial; C18 on C19 equatorial; C13 on C14 equatorial; C10 on C19 equatorial,0.03
3,O1-C2-O3-C4 -2°; C2-O3-C4-C5 127°; O1-C2-C10-C11 74°; C2 on C10 axial; S15 on C14 equatorial; C18 on C19 equatorial; C13 on C14 equatorial; C10 on C19 equatorial,0.15
4,O1-C2-O3-C4 1°; C2-O3-C4-C5 49°; O1-C2-C10-C11 58°; C2 on C10 axial; S15 on C14 equatorial; C18 on C19 equatorial; C13 on C14 equatorial; C10 on C19 equatorial,0.31

O=C(Oc1ccncn1)c1cc[nH]c1/N=N/c1cncnc1:

conformer,shape,relative energy (kcal/mol)
1,O1-C2-O3-C4 0°; C2-O3-C4-C5 18°; O1-C2-C10-C11 -4°; N13-C14-N15-N16 0°; N15-N16-C17-C18 176°,0.00
2,O1-C2-O3-C4 2°; C2-O3-C4-C5 40°; O1-C2-C10-C11 177°; N13-C14-N15-N16 0°; N15-N16-C17-C18 -179°,0.60
3,O1-C2-O3-C4 -14°; C2-O3-C4-C5 121°; O1-C2-C10-C11 -4°; N13-C14-N15-N16 0°; N15-N16-C17-C18 178°,0.94
4,O1-C2-O3-C4 9°; C2-O3-C4-C5 -110°; O1-C2-C10-C11 -179°; N13-C14-N15-N16 0°; N15-N16-C17-C18 178°,1.29

O=C(Oc1ccncn1)c1ccccc1:

conformer,shape,relative energy (kcal/mol)
1,O1-C2-O3-C4 3°; C2-O3-C4-C5 40°; O1-C2-C10-C11 -2°,0.00
2,O1-C2-O3-C4 9°; C2-O3-C4-C5 -111°; O1-C2-C10-C11 -180°,0.54
3,O1-C2-O3-C4 101°; C2-O3-C4-C5 180°; O1-C2-C10-C11 172°,3.40

O=C(Oc1ccncn1)c1ccn[nH]1:

conformer,shape,relative energy (kcal/mol)
1,O1-C2-O3-C4 -1°; C2-O3-C4-C5 -44°; O1-C2-C10-C11 -179°,0.00
2,O1-C2-O3-C4 -1°; C2-O3-C4-C5 -19°; O1-C2-C10-C11 -177°,0.22
3,O1-C2-O3-C4 12°; C2-O3-C4-C5 -119°; O1-C2-C10-C11 180°,0.31
4,O1-C2-O3-C4 8°; C2-O3-C4-C5 -105°; O1-C2-C10-C11 -177°,0.34
5,O1-C2-O3-C4 -1°; C2-O3-C4-C5 -37°; O1-C2-C10-C11 2°,0.39

O=C(Oc1ccncn1)c1cnccn1:

conformer,shape,relative energy (kcal/mol)
1,O1-C2-O3-C4 -10°; C2-O3-C4-C5 114°; O1-C2-C10-C11 0°,0.00
2,O1-C2-O3-C4 137°; C2-O3-C4-C5 157°; O1-C2-C10-C11 -21°,0.02
3,O1-C2-O3-C4 -2°; C2-O3-C4-C5 -49°; O1-C2-C10-C11 -7°,0.13
4,O1-C2-O3-C4 0°; C2-O3-C4-C5 -43°; O1-C2-C10-C11 -175°,0.58

O=C(Oc1ccnnc1)C1CC1:

conformer,shape,relative energy (kcal/mol)
1,O1-C2-O3-C4 0°; C2-O3-C4-C5 -40°; O1-C2-C10-C11 -34°,0.00
2,O1-C2-O3-C4 -3°; C2-O3-C4-C5 131°; O1-C2-C10-C11 33°,0.44
3,O1-C2-O3-C4 -3°; C2-O3-C4-C5 131°; O1-C2-C10-C11 -145°,1.54